**Acidities (calculated, isolated molecules, 298.15 K, machine-learned potential, ±0.4 kcal/mol)**

OCCOCS

| ion formed | atom | deprotonation enthalpy (kcal/mol) |
| --- | --- | --- |
| OCCOC[S-] | S | 342.5 |

ClCC1CCN1

| ion formed | atom | deprotonation enthalpy (kcal/mol) |
| --- | --- | --- |
| ClCC1CC[N-]1 | N | 383.3 |

NC(=O)c1cnn[nH]1

| ion formed | atom | deprotonation enthalpy (kcal/mol) |
| --- | --- | --- |
| NC(=O)c1cnn[n-]1 | N | 328.7 |
| [NH-]C(=O)c1cnn[nH]1 | N | 342.1 |